Bond dissociation enthalpies (calculated, gas phase, 298.15 K, ±0.02 eV)

**OCN1CCC(Br)C1**

| bond | radicals formed | bond dissociation enthalpy (eV) |
| --- | --- | --- |
| C-Br | OCN1C[CH]CC1 + [Br] | 2.970 |
| C-N | [CH2]O + BrC1CC[N]C1 | 3.396 |
| C-H | OCN1[CH]C(Br)CC1 + [H] | 3.589 |
| C-H | OCN1[CH]CC(Br)C1 + [H] | 3.906 |
| C-O | [OH] + [CH2]N1CCC(Br)C1 | 3.908 |
| C-H | O[CH]N1CCC(Br)C1 + [H] | 4.131 |
| C-H | OCN1CC[C](Br)C1 + [H] | 4.187 |
| C-H | OCN1C[CH]C(Br)C1 + [H] | 4.206 |
| O-H | [O]CN1CCC(Br)C1 + [H] | 4.561 |

**NC(O)CC1CO1**

| bond | radicals formed | bond dissociation enthalpy (eV) |
| --- | --- | --- |
| C-C | N[CH]O + [CH2]C1CO1 | 3.733 |
| C-N | [NH2] + O[CH]CC1CO1 | 3.768 |
| C-H | N[C](O)CC1CO1 + [H] | 4.021 |
| C-O | N[CH]CC1CO1 + [OH] | 4.079 |
| C-C | [CH2]C(N)O + [CH]1CO1 | 4.268 |
| C-H | NC(O)[CH]C1CO1 + [H] | 4.275 |
| N-H | [NH]C(O)CC1CO1 + [H] | 4.433 |
| C-H | NC(O)C[C]1CO1 + [H] | 4.480 |
| C-H | NC(O)CC1[CH]O1 + [H] | 4.531 |
| O-H | NC([O])CC1CO1 + [H] | 4.665 |

**c1csc(C2CCO2)c1**

| bond | radicals formed | bond dissociation enthalpy (eV) |
| --- | --- | --- |
| C-H | c1csc([C]2CCO2)c1 + [H] | 3.546 |
| C-H | [CH]1CC(c2cccs2)O1 + [H] | 4.159 |
| C-H | [CH]1COC1c1cccs1 + [H] | 4.444 |
| C-C | [c]1cccs1 + [CH]1CCO1 | 4.588 |
| C-H | [c]1csc(C2CCO2)c1 + [H] | 5.004 |
| C-H | [c]1ccsc1C1CCO1 + [H] | 5.008 |
| C-H | [c]1ccc(C2CCO2)s1 + [H] | 5.091 |

**C#Cc1ccc(N)nn1**

| bond | radicals formed | bond dissociation enthalpy (eV) |
| --- | --- | --- |
| N-H | C#Cc1ccc([NH])nn1 + [H] | 4.137 |
| C-N | C#Cc1cc[c]nn1 + [NH2] | 4.646 |
| C-H | C#Cc1c[c]c(N)nn1 + [H] | 4.802 |
| C-H | C#Cc1[c]cc(N)nn1 + [H] | 4.862 |
| C-H | [C]#Cc1ccc(N)nn1 + [H] | 5.692 |
| C-C | [C]#C + Nc1cc[c]nn1 | 5.856 |